**Conformers, computed (gas phase, atoms numbered as in the SMILES, hydrogens last, from a machine-learned potential, ±0.4 kJ/mol)**

**C1CC[C@@]23OCCC[C@@H]2CNC[C@@H]3C1**

| conformer | shape | energy above the lowest (kJ/mol) |
| --- | --- | --- |
| 1 | O5 on C4 axial; C9 on C4 equatorial; C12 on C13 equatorial; C3 on C4 axial; C13 on C4 equatorial; C10 on C9 axial; C3 on C4 equatorial; O5 on C4 axial; C8 on C9 equatorial; C14 on C13 equatorial | 0.00 |
| 2 | differs in other angles | 23.63 |

**C1CC[C@]23SCC[C@H]2CC[C@@H]3SC1**

| conformer | shape | energy above the lowest (kJ/mol) |
| --- | --- | --- |
| 1 | differs in other angles | 0.00 |
| 2 | differs in other angles | 2.84 |
| 3 | differs in other angles | 10.08 |
| 4 | differs in other angles | 27.53 |
| 5 | differs in other angles | 30.44 |

**C1CC[C@]23SCC[C@@H]2CCC[C@@H]3C1**

| conformer | shape | energy above the lowest (kJ/mol) |
| --- | --- | --- |
| 1 | S5 on C4 axial; C8 on C4 equatorial; C11 on C12 axial; C3 on C4 axial; S5 on C4 equatorial; C7 on C8 equatorial; C13 on C12 equatorial | 0.00 |
| 2 | differs in other angles | 27.14 |

**C1CC[C@]23SCCC[C@H]2CC[C@@H]3C1**

| conformer | shape | energy above the lowest (kJ/mol) |
| --- | --- | --- |
| 1 | S5 on C4 equatorial; C9 on C4 axial; C11 on C12 equatorial; C3 on C4 axial; C12 on C4 equatorial; C10 on C9 axial | 0.00 |
| 2 | differs in other angles | 9.54 |
| 3 | differs in other angles | 14.20 |
| 4 | differs in other angles | 24.66 |

**C1CC[C@]23SCCC[C@@H]2CC[C@H]3C1**

| conformer | shape | energy above the lowest (kJ/mol) |
| --- | --- | --- |
| 1 | S5 on C4 axial; C9 on C4 equatorial; C11 on C12 equatorial; C3 on C4 axial; C12 on C4 equatorial; C10 on C9 equatorial | 0.00 |
| 2 | differs in other angles | 3.27 |
| 3 | differs in other angles | 9.96 |
| 4 | differs in other angles | 13.98 |

**C1CC[C@]23SCCC[C@H]2NC[C@H]3C1**

| conformer | shape | energy above the lowest (kJ/mol) |
| --- | --- | --- |
| 1 | S5 on C4 axial; C9 on C4 equatorial; C11 on C12 equatorial; C3 on C4 axial; C12 on C4 equatorial; N10 on C9 axial | 0.00 |
| 2 | S5 on C4 axial; C9 on C4 equatorial; C11 on C12 equatorial; C3 on C4 axial; C12 on C4 equatorial; N10 on C9 axial | 4.58 |
| 3 | differs in other angles | 19.89 |
| 4 | differs in other angles | 24.10 |